# Conformers (calculated, gas phase, atoms numbered as in the SMILES, hydrogens last, machine-learned potential, ±0.1 kcal/mol)

## CSC(O)(O)Cc1cccs1

conformer: shape | energy above the lowest (kcal/mol)
1: C1-S2-C3-O4 -167°; S2-C3-O4-H15 64°; S2-C3-O5-H16 167°; S2-C3-C6-C7 -172°; C3-C6-C7-C8 95° | 0.00
2: C1-S2-C3-O4 -47°; S2-C3-O4-H15 170°; S2-C3-O5-H16 63°; S2-C3-C6-C7 -174°; C3-C6-C7-C8 -79° | 0.30
3: C1-S2-C3-O4 -42°; S2-C3-O4-H15 -48°; S2-C3-O5-H16 46°; S2-C3-C6-C7 -58°; C3-C6-C7-C8 108° | 0.84
4: C1-S2-C3-O4 -36°; S2-C3-O4-H15 -173°; S2-C3-O5-H16 52°; S2-C3-C6-C7 -60°; C3-C6-C7-C8 -77° | 1.62
5: C1-S2-C3-O4 -54°; S2-C3-O4-H15 -50°; S2-C3-O5-H16 44°; S2-C3-C6-C7 53°; C3-C6-C7-C8 71° | 1.71

## CSCC(C)(O)O

1: C1-S2-C3-C4 -83°; S2-C3-C4-C5 -169°; C3-C4-O6-H16 -174°; C3-C4-O7-H17 47° | 0.00
2: C1-S2-C3-C4 -101°; S2-C3-C4-C5 165°; C3-C4-O6-H16 -52°; C3-C4-O7-H17 171° | 1.80
3: C1-S2-C3-C4 81°; S2-C3-C4-C5 58°; C3-C4-O6-H16 178°; C3-C4-O7-H17 61° | 2.58
4: C1-S2-C3-C4 180°; S2-C3-C4-C5 180°; C3-C4-O6-H16 -43°; C3-C4-O7-H17 45° | 4.07

## CSCC(O)(O)B(O)O

1: C1-S2-C3-C4 82°; S2-C3-C4-O5 49°; C3-C4-O5-H15 -45°; C3-C4-O6-H16 176°; C3-C4-B7-O8 -130°; hydrogen bond O8-H···O5 2.15 Å | 0.00
2: C1-S2-C3-C4 -83°; S2-C3-C4-O5 74°; C3-C4-O5-H15 -170°; C3-C4-O6-H16 42°; C3-C4-B7-O8 94°; hydrogen bond O8-H···O6 2.29 Å | 0.56
3: C1-S2-C3-C4 -142°; S2-C3-C4-O5 -56°; C3-C4-O5-H15 171°; C3-C4-O6-H16 63°; C3-C4-B7-O8 132°; hydrogen bond O8-H···O6 2.12 Å | 3.17
4: C1-S2-C3-C4 -80°; S2-C3-C4-O5 72°; C3-C4-O5-H15 171°; C3-C4-O6-H16 44°; C3-C4-B7-O8 -153° | 4.55

## CSCC(O)(O)C1CC1

1: C1-S2-C3-C4 -81°; S2-C3-C4-O5 -50°; C3-C4-O5-H15 45°; C3-C4-O6-H16 178°; C3-C4-C7-C8 85° | 0.00
2: C1-S2-C3-C4 83°; S2-C3-C4-O5 -72°; C3-C4-O5-H15 164°; C3-C4-O6-H16 -44°; C3-C4-C7-C8 148° | 1.05
3: C1-S2-C3-C4 102°; S2-C3-C4-O5 -46°; C3-C4-O5-H15 52°; C3-C4-O6-H16 -179°; C3-C4-C7-C8 158° | 1.97
4: C1-S2-C3-C4 -82°; S2-C3-C4-O5 65°; C3-C4-O5-H15 -170°; C3-C4-O6-H16 -66°; C3-C4-C7-C8 -159° | 2.65
5: C1-S2-C3-C4 -101°; S2-C3-C4-O5 -75°; C3-C4-O5-H15 162°; C3-C4-O6-H16 -49°; C3-C4-C7-C8 147° | 2.75

## CSCC(O)(O)NC(C)=O

1: C1-S2-C3-C4 -74°; S2-C3-C4-O5 74°; C3-C4-O5-H16 178°; C3-C4-O6-H17 174°; C3-C4-N7-C8 -177°; hydrogen bond O5-H···O10 2.27 Å; hydrogen bond O6-H···O10 2.02 Å | 0.00
2: C1-S2-C3-C4 -82°; S2-C3-C4-O5 63°; C3-C4-O5-H16 162°; C3-C4-O6-H17 81°; C3-C4-N7-C8 -76°; hydrogen bond O6-H···O10 1.81 Å | 0.69
3: C1-S2-C3-C4 79°; S2-C3-C4-O5 52°; C3-C4-O5-H16 -45°; C3-C4-O6-H17 -71°; C3-C4-N7-C8 76°; hydrogen bond O6-H···O10 1.94 Å | 0.92
4: C1-S2-C3-C4 -72°; S2-C3-C4-O5 -166°; C3-C4-O5-H16 -159°; C3-C4-O6-H17 -97°; C3-C4-N7-C8 91°; hydrogen bond O6-H···O10 1.73 Å | 2.02
5: C1-S2-C3-C4 -67°; S2-C3-C4-O5 -161°; C3-C4-O5-H16 -89°; C3-C4-O6-H17 -169°; C3-C4-N7-C8 163°; hydrogen bond O6-H···O10 1.86 Å | 2.30

## CSCC(O)(O)SC

1: C1-S2-C3-C4 80°; S2-C3-C4-O5 -75°; C3-C4-O5-H14 178°; C3-C4-O6-H15 -40°; C3-C4-S7-C8 -78° | 0.00
2: C1-S2-C3-C4 -91°; S2-C3-C4-O5 -48°; C3-C4-O5-H14 48°; C3-C4-O6-H15 179°; C3-C4-S7-C8 58° | 1.69
3: C1-S2-C3-C4 102°; S2-C3-C4-O5 78°; C3-C4-O5-H14 -175°; C3-C4-O6-H15 48°; C3-C4-S7-C8 77° | 2.03
4: C1-S2-C3-C4 84°; S2-C3-C4-O5 -72°; C3-C4-O5-H14 168°; C3-C4-O6-H15 -47°; C3-C4-S7-C8 178° | 2.08